**Interaction energies (calculated, isolated molecules, molecules kept rigid in the shapes that they have in contact, zero with the same shapes far apart, from a machine-learned potential, ±0.004 eV)**

C#CCB(O)O and dimethyl sulfide (CSC), H···S

distance (Å)	energy (eV)
1.92	-0.080
2.12	-0.219
2.32	-0.250
2.52	-0.234
2.72	-0.201
3.02	-0.148
3.32	-0.106
3.82	-0.059
4.32	-0.034
5.32	-0.013
6.32	-0.005
8.32	-0.001

ethylene (C=C) and chlorine (ClCl), C···Cl

distance (Å)	energy (eV)
2.71	-0.046
2.91	-0.100
3.11	-0.114
3.31	-0.107
3.51	-0.092
3.81	-0.069
4.11	-0.049
4.61	-0.028
5.11	-0.016
6.11	-0.005
7.11	-0.002
9.11	0.000

C=NCC1CC1 and fluorobenzene (Fc1ccccc1), C···C

distance (Å)	energy (eV)
3.11	-0.058
3.31	-0.133
3.51	-0.150
3.71	-0.141
3.91	-0.123
4.21	-0.094
4.51	-0.069
5.01	-0.041
5.51	-0.025
6.51	-0.010
7.51	-0.005
9.51	-0.002

C#C[SiH2]OC and formamide (NC=O), O···H

distance (Å)	energy (eV)
1.61	-0.127
1.81	-0.284
2.01	-0.319
2.21	-0.300
2.41	-0.263
2.71	-0.202
3.01	-0.151
3.51	-0.092
4.01	-0.057
5.01	-0.023
6.01	-0.009
8.01	-0.002

N#C[C@@H](F)CCl and furan (c1ccoc1), Cl···C

distance (Å)	energy (eV)
3.41	-0.124
3.61	-0.212
3.81	-0.233
4.01	-0.222
4.21	-0.197
4.51	-0.156
4.81	-0.119
5.31	-0.075
5.81	-0.047
6.81	-0.021
7.81	-0.011
9.81	-0.003

Clc1ccno1 and methanethiol (CS), C···S

distance (Å)	energy (eV)
3.26	-0.075
3.46	-0.144
3.66	-0.160
3.86	-0.151
4.06	-0.132
4.36	-0.102
4.66	-0.077
5.16	-0.048
5.66	-0.031
6.66	-0.015
7.66	-0.008
9.66	-0.004